Calculated reaction enthalpies from bond strengths (isolated molecules, 298.15 K, bond dissociation enthalpies in kJ/mol, machine-learned potential, ±2 kJ/mol):

COP(=O)(CC(C)C)OC + S -> CC(C)S + COP(C)(=O)OC: ΔH 8 kJ/mol
  broken: C-C in COP(=O)(CC(C)C)OC 369, S-H in S 380
  formed: C-S in CC(C)S 308, C-H in COP(C)(=O)OC 433